Geometry of CN(C)/N=C/C=C\c1ccc(C(F)(F)F)cc1, C12H13F3N2, calculated (isolated molecules, Å, at the energy minimum)

30
CN(C)/N=C/C=C\c1ccc(C(F)(F)F)cc1
F -2.12 2.08 4.98
C -1.93 2.34 3.68
H -2.31 1.76 1.07
C -1.46 1.13 2.94
H 0.97 -3.18 -0.84
H 0.69 -0.10 -0.87
H -1.46 -0.19 -0.18
H 0.12 1.05 -2.85
N 1.76 -0.24 -3.20
C -0.47 -1.07 1.51
C 1.22 1.07 -2.90
C 0.89 -1.09 -1.27
C -0.72 0.15 3.60
H 1.60 1.43 -1.95
H 0.32 -1.71 3.40
H 2.23 -1.56 -4.72
N 1.40 -1.29 -2.43
C 0.07 -2.23 0.79
C -1.72 1.01 1.58
H 0.04 -3.17 1.34
F -1.04 3.34 3.61
F -3.08 2.81 3.19
C -0.24 -0.95 2.89
H 2.34 0.15 -5.16
C 0.63 -2.24 -0.43
C -1.23 -0.08 0.87
H 1.53 1.76 -3.68
C 1.76 -0.59 -4.61
H -0.53 0.23 4.66
H 0.75 -0.63 -5.03

Rotational constants (GHz): 0.939, 0.178, 0.157